Electron affinities of radicals (computed, isolated molecules, 298.15 K, ±0.5 kcal/mol)

| radical | anion | electron affinity (kcal/mol) |
| --- | --- | --- |
| CO[C](N)C(=O)NCCC#N | CO[C-](N)C(=O)NCCC#N | 27.6 |
| COC([NH])C(=O)NCCC#N | COC([NH-])C(=O)NCCC#N | 46.3 |
| COC(N)C(=O)NC[CH]C#N | COC(N)C(=O)NC[CH-]C#N | 46.5 |
| O=C[CH]NC(=O)NCF | O=C[CH-]NC(=O)NCF | 52.0 |
| C#Cc1ccc(C[O])o1 | C#Cc1ccc(C[O-])o1 | 54.1 |
| [CH2]C(=O)Oc1ccnc(F)c1 | [CH2-]C(=O)Oc1ccnc(F)c1 | 61.0 |
| O=CCNC(=O)[N]CF | O=CCNC(=O)[N-]CF | 70.8 |
| [C]#Cc1ccc(CO)o1 | [C-]#Cc1ccc(CO)o1 | 73.1 |
| O=CC[N]C(=O)NCF | O=CC[N-]C(=O)NCF | 75.3 |
| COC(N)C(=O)[N]CCC#N | COC(N)C(=O)[N-]CCC#N | 78.2 |